Binding of pairs of molecules, computed (isolated molecules, best geometry found, against the relaxed molecules far apart, machine-learned potential, ±0.4 kJ/mol):

| pair | interaction energy (kJ/mol) | closest contact |
| --- | --- | --- |
| CNC(=O)N[SiH3] with CC(C)=O (acetone) | -35 | H···O 2.08 Å |
| C=C[C@@H]1C[C@@H]1[SiH3] with ClC(Cl)Cl (chloroform) | -16 | H···H 2.53 Å |
| NC1=NOCC1 with CC(N)=O (acetamide) | -39 | H···O 1.95 Å |
| [Br-] (bromide) with c1cc[nH]c1 (pyrrole) | -76 | Br···H 2.25 Å |
| N#N (nitrogen) with CC(C)C (isobutane) | -4 | N···H 2.87 Å |
| Nc1ccno1 with CC(=O)O (acetic acid) | -35 | N···H 1.96 Å |
| CCC(=O)S with CCO (ethanol) | -32 | O···H 1.94 Å |
| C[C@@H]1CCCO1 with CCl (chloromethane) | -18 | O···H 2.27 Å |
| O=C[O-] (formate) with CS(C)=O (dimethyl sulfoxide) | -86 | O···H 2.05 Å |
| C#CC[P@@H]C=C with CCl (chloromethane) | -13 | H···H 2.65 Å |
| C#CC=S with N#Cc1ccccc1 (benzonitrile) | -17 | H···N 2.89 Å |
| [Cl-] (chloride) with C1=CCC=C1 (cyclopentadiene) | -32 | Cl···H 2.39 Å |